Computed bond dissociation enthalpy by substituent (gas phase, 298.15 K, ±1.8 kJ/mol):

substituent: molecule, product, bond dissociation enthalpy (kJ/mol)
- H: CC(Cl)P(C)C, C[C](Cl)P(C)C + [H], 391
- methyl: CCC(Cl)P(C)C, CC[C](Cl)P(C)C + [H], 391
- amino: CP(C)C(Cl)CN, CP(C)[C](Cl)CN + [H], 392
- trifluoromethoxy: CP(C)C(Cl)COC(F)(F)F, CP(C)[C](Cl)COC(F)(F)F + [H], 392
- propargyl: C#CCCC(Cl)P(C)C, C#CCC[C](Cl)P(C)C + [H], 394